Reaction energies (calculated, gas phase, 298.15 K, from a machine-learned potential, ±3 kJ/mol):

reaction: type; reaction enthalpy (kJ/mol)
CSC(O)=CC(C)=O + [H][H] (hydrogen) ⇌ CSC(O)=CC(C)O: hydrogenation of the C=O bond; -1.4
CSC(O)=CC(C)=O + CO (methanol) ⇌ COC(C)(O)C=C(O)SC: addition of methanol to the carbonyl group; 14.1
CSC(O)=CC(C)=O + NO (hydroxylamine) ⇌ CSC(O)=CC(C)=NO + O (water): oxime formation; -20.8
CSC(O)=CC(C)=O + Br (hydrogen bromide) ⇌ CSC(O)C(Br)C(C)=O: addition of hydrogen bromide to the C=C bond; 10.9
CSC(O)=CC(C)=O + [H][H] (hydrogen) ⇌ CSC(O)CC(C)=O: hydrogenation of the C=C bond; -53.4
CSC(O)=CC(C)=O + Br (hydrogen bromide) ⇌ CSC(O)(Br)CC(C)=O: addition of hydrogen bromide to the C=C bond; -11.5
CSC(O)=CC(C)=O + ClCl (chlorine) ⇌ CSC(O)=CC(=O)CCl + Cl (hydrogen chloride): chlorination of a saturated carbon; -106.0
CSC(O)=CC(C)=O + BrBr (bromine) ⇌ CSC(O)(Br)C(Br)C(C)=O: addition of bromine to the C=C bond; -44.0
CSCC(=O)C=C(O)C1CO1 + C (methane) ⇌ CC(=O)C=C(O)C1CO1 + CSC (dimethyl sulfide): exchange of groups with methane; 12.7
CSCC(=O)C=C(O)C1CO1 + BrBr (bromine) ⇌ CSCC(=O)C(Br)C(O)(Br)C1CO1: addition of bromine to the C=C bond; -62.1
CSCC(=O)C=C(O)C1CO1 + O (water) ⇌ CSCC(=O)C(O)C(O)C1CO1: addition of water to the C=C bond; 11.1
CSCC(=O)C=C(O)C1CO1 + OO (hydrogen peroxide) ⇌ CS(=O)CC(=O)C=C(O)C1CO1 + O (water): oxidation of the sulfur atom with hydrogen peroxide; -207.2
CSCC(=O)C=C(O)C1CO1 + C#N (hydrogen cyanide) ⇌ CSCC(O)(C#N)C=C(O)C1CO1: addition of hydrogen cyanide to the carbonyl group; -2.7
CSCC(=O)C=C(O)C1CO1 + O (water) ⇌ CSCC(=O)C=C(O)C(O)CO: opening of the epoxide with water; -91.9
CSCC(=O)C=C(O)C1CO1 + C (methane) ⇌ CC=C(O)C1CO1 + CSCC=O: exchange of groups with methane; 79.5
CSCC(=O)C=C(O)C1CO1 + Cl (hydrogen chloride) ⇌ CSCC(=O)CC(O)(Cl)C1CO1: addition of hydrogen chloride to the C=C bond; -17.1
C[Si](C)(C)C(O)=CC(=O)CN + NO (hydroxylamine) ⇌ C[Si](C)(C)C(O)=CC(CN)=NO + O (water): oxime formation; -27.8
C[Si](C)(C)C(O)=CC(=O)CN + CN (methylamine) ⇌ CN=C(C=C(O)[Si](C)(C)C)CN + O (water): imine formation with methylamine; 6.3
C[Si](C)(C)C(O)=CC(=O)CN + Cl (hydrogen chloride) ⇌ C[Si](C)(C)C(O)(Cl)CC(=O)CN: addition of hydrogen chloride to the C=C bond; -23.2
C[Si](C)(C)C(O)=CC(=O)CN + [H][H] (hydrogen) ⇌ C[Si](C)(C)C(O)CC(=O)CN: hydrogenation of the C=C bond; -51.9
C[Si](C)(C)C(O)=CC(=O)CN + [H][H] (hydrogen) ⇌ C[Si](C)(C)C(O)=CC(O)CN: hydrogenation of the C=O bond; -32.6
C[Si](C)(C)C(O)=CC(=O)CN + ClCl (chlorine) ⇌ C[Si](C)(CCl)C(O)=CC(=O)CN + Cl (hydrogen chloride): chlorination of a saturated carbon; -105.1
C[Si](C)(C)C(O)=CC(=O)CN + Br (hydrogen bromide) ⇌ C[Si](C)(C)C(O)(Br)CC(=O)CN: addition of hydrogen bromide to the C=C bond; -33.4
C[Si](C)(C)C(O)=CC(=O)CN + BrBr (bromine) ⇌ C[Si](C)(C)C(O)(Br)C(Br)C(=O)CN: addition of bromine to the C=C bond; -71.5